Reaction enthalpies from bond strengths (calculated, isolated molecules, 298.15 K, bond dissociation enthalpies in kJ/mol, from a machine-learned potential, ±2 kJ/mol)

C#CCC(N)(C#N)Cc1cccs1 + hydrogen, [H][H] -> propyne, C#CC + N#CC(N)Cc1cccs1
Broken: C-C in C#CCC(N)(C#N)Cc1cccs1 263.8, H-H in hydrogen, [H][H] 435.4
Formed: C-H in propyne, C#CC 382.9, C-H in N#CC(N)Cc1cccs1 346.7
ΔH = 699.2 - 729.6 = -30.4 kJ/mol

O=Cc1cccc(Cc2ccccc2)c1F + hydrogen fluoride, F -> fluoromethylbenzene, FCc1ccccc1 + O=Cc1ccccc1F
Broken: C-C in O=Cc1cccc(Cc2ccccc2)c1F 392.6, F-H in hydrogen fluoride, F 570.3
Formed: C-F in fluoromethylbenzene, FCc1ccccc1 414.0, C-H in O=Cc1ccccc1F 483.2
ΔH = 962.9 - 897.2 = 65.7 kJ/mol

C#CC(O)C(=O)CO + water, O -> C#CC(O)O + O=CCO
Broken: C-C in C#CC(O)C(=O)CO 290.7, O-H in water, O 496.4
Formed: C-O in C#CC(O)O 354.8, C-H in O=CCO 382.7
ΔH = 787.1 - 737.5 = 49.6 kJ/mol

ClN=CC=CCc1ccccc1 + hydrogen, [H][H] -> C=CC=NCl + toluene, Cc1ccccc1
Broken: C-C in ClN=CC=CCc1ccccc1 380.4, H-H in hydrogen, [H][H] 435.4
Formed: C-H in C=CC=NCl 469.1, C-H in toluene, Cc1ccccc1 374.7
ΔH = 815.8 - 843.8 = -28.0 kJ/mol